Reaction energies, calculated (gas phase, 298.15 K, ±3 kJ/mol):

reaction: type | reaction enthalpy (kJ/mol)
C#Cc1cncc(OC)c1 + hydrogen, [H][H] ⇌ C=Cc1cncc(OC)c1: hydrogenation of the C#C bond to C=C | -173.3
C#Cc1cncc(OC)c1 + chlorine, ClCl ⇌ C#Cc1cncc(OC)c1Cl + hydrogen chloride, Cl: chlorination of the aromatic ring | -111.1
C=CC(N)C(=O)OCC=O + hydroxylamine, NO ⇌ C=CC(N)C(=O)OCC=NO + water, O: oxime formation | -58.1
C=CC(N)C(=O)OCC=O + water, O ⇌ NC(CCO)C(=O)OCC=O: addition of water to the C=C bond | -48.0
C=Cc1cc(C2CC2)nc(S(C)(=O)=O)n1 + bromine, BrBr ⇌ CS(=O)(=O)c1nc(C(Br)CBr)cc(C2CC2)n1: addition of bromine to the C=C bond | -96.7
C=Cc1cc(C2CC2)nc(S(C)(=O)=O)n1 + hydrogen chloride, Cl ⇌ CC(Cl)c1cc(C2CC2)nc(S(C)(=O)=O)n1: addition of hydrogen chloride to the C=C bond | -50.4
Clc1cccc(C=CCC2CC2)c1 + water, O ⇌ OC(Cc1cccc(Cl)c1)CC1CC1: addition of water to the C=C bond | -38.1
Clc1cccc(C=CCC2CC2)c1 + methane, C ⇌ methylcyclopropane, CC1CC1 + CC=Cc1cccc(Cl)c1: exchange of groups with methane | 11.6
c1sc2c(c1Cn1cnnn1)SCCCN2 + nitric acid, O[N+](=O)[O-] ⇌ O=[N+]([O-])c1sc2c(c1Cn1cnnn1)SCCCN2 + water, O: nitration of the aromatic ring with nitric acid | -111.8
c1sc2c(c1Cn1cnnn1)SCCCN2 + chlorine, ClCl ⇌ ClC1CNc2scc(Cn3cnnn3)c2SC1 + hydrogen chloride, Cl: chlorination of a saturated carbon | -127.7
[N-]=[N+]=Cc1ccc(Br)o1 + chlorine, ClCl ⇌ [N-]=[N+]=Cc1cc(Cl)c(Br)o1 + hydrogen chloride, Cl: chlorination of the aromatic ring | -106.7
[N-]=[N+]=Cc1ccc(Br)o1 + nitric acid, O[N+](=O)[O-] ⇌ [N-]=[N+]=Cc1cc([N+](=O)[O-])c(Br)o1 + water, O: nitration of the aromatic ring with nitric acid | -103.5